Bond dissociation enthalpy by substituent (computed, isolated molecules, 298.15 K, machine-learned potential, ±1.9 kJ/mol):

| substituent | molecule | product | bond dissociation enthalpy (kJ/mol) |
| --- | --- | --- | --- |
| bromo | O=C(CBr)NCBr | O=[C]CBr + [NH]CBr | 404.8 |
| mercapto | O=C(CBr)NCS | O=[C]CBr + [NH]CS | 406.8 |
| hydroxymethyl | O=C(CBr)NCCO | O=[C]CBr + [NH]CCO | 408.8 |
| methoxycarbonyl | COC(=O)CNC(=O)CBr | COC(=O)C[NH] + O=[C]CBr | 408.9 |
| trifluoromethyl | O=C(CBr)NCC(F)(F)F | O=[C]CBr + [NH]CC(F)(F)F | 409.4 |
| cyclopropyl | O=C(CBr)NCC1CC1 | O=[C]CBr + [NH]CC1CC1 | 410.1 |
| aminomethyl | NCCNC(=O)CBr | [NH]CCN + O=[C]CBr | 411.5 |
| acetamido | CC(=O)NCNC(=O)CBr | CC(=O)NC[NH] + O=[C]CBr | 416.4 |